Calculated positions (Å) and forces (eV/Å, ±0.009), one bond to hydrogen stretched or pressed. Atoms in the order of the SMILES, hydrogens last

molecule               bond     relaxed length (Å)  length (Å)  force on H, away from its neighbour (eV/Å)  energy above the relaxed shape (eV)
NCCOC(=O)Cc1ccc(F)cc1  C10–H24  1.080               0.993       3.950                                       0.157

## NCCOC(=O)Cc1ccc(F)cc1

atom x y z Fx Fy Fz
N1 2.406 -0.688 -0.524 0.004 0.018 0.008
C2 1.711 -1.915 -0.903 0.006 -0.015 -0.004
C3 0.893 -1.675 -2.150 0.018 0.013 0.016
O4 -0.082 -0.641 -1.906 0.002 -0.003 0.001
C5 -1.193 -1.021 -1.255 -0.010 -0.042 0.011
O6 -1.477 -2.162 -0.996 0.014 0.034 -0.011
C7 -1.995 0.189 -0.838 -0.011 0.022 -0.030
C8 -1.299 0.858 0.322 -0.025 -0.015 -0.008
C9 -1.491 0.388 1.620 0.041 0.042 -0.040
C10 -0.811 0.954 2.692 0.508 1.258 -3.554
C11 0.064 1.995 2.442 -0.014 -0.004 -0.072
F12 0.722 2.550 3.474 -0.006 -0.008 0.001
C13 0.282 2.487 1.169 0.013 0.017 -0.021
C14 -0.406 1.907 0.109 0.019 0.021 0.001
H15 2.984 -0.851 0.289 -0.002 -0.005 -0.005
H16 1.730 0.018 -0.258 -0.001 -0.002 -0.005
H17 2.455 -2.679 -1.136 -0.014 0.009 -0.001
H18 1.056 -2.319 -0.124 0.006 0.001 -0.004
H19 1.517 -1.278 -2.945 -0.003 -0.007 0.004
H20 0.385 -2.581 -2.470 -0.014 -0.011 -0.007
H21 -2.071 0.876 -1.679 0.001 -0.010 0.015
H22 -2.988 -0.150 -0.556 0.006 -0.003 0.001
H23 -2.173 -0.434 1.794 -0.003 0.000 0.006
H24 -0.941 0.631 3.622 -0.530 -1.301 3.692
H25 0.973 3.303 1.019 0.001 -0.001 -0.004
H26 -0.241 2.272 -0.896 -0.004 -0.006 0.011